Enthalpies of homolysis, computed (gas phase, 298.15 K, ±2 kJ/mol)

**C#CC1CCC(=O)C(C(C)=O)C1**

{"bond": "C-C", "radicals_formed": "C#CC1C[CH]C(=O)CC1 + C[C]=O", "enthalpy_of_homolysis_kj_per_mol": 309.7}
{"bond": "C-C", "radicals_formed": "C#CC1CCC(=O)C([C]=O)C1 + [CH3]", "enthalpy_of_homolysis_kj_per_mol": 357.3}
{"bond": "C-H", "radicals_formed": "C#C[C]1CCC(=O)C(C(C)=O)C1 + [H]", "enthalpy_of_homolysis_kj_per_mol": 366.4}
{"bond": "C-H", "radicals_formed": "C#CC1CCC(=O)[C](C(C)=O)C1 + [H]", "enthalpy_of_homolysis_kj_per_mol": 369.0}
{"bond": "C-H", "radicals_formed": "C#CC1C[CH]C(=O)C(C(C)=O)C1 + [H]", "enthalpy_of_homolysis_kj_per_mol": 379.9}
{"bond": "C-H", "radicals_formed": "C#CC1CCC(=O)C(C([CH2])=O)C1 + [H]", "enthalpy_of_homolysis_kj_per_mol": 400.7}
{"bond": "C-H", "radicals_formed": "C#CC1[CH]C(C(C)=O)C(=O)CC1 + [H]", "enthalpy_of_homolysis_kj_per_mol": 415.5}
{"bond": "C-H", "radicals_formed": "C#CC1[CH]CC(=O)C(C(C)=O)C1 + [H]", "enthalpy_of_homolysis_kj_per_mol": 417.0}
{"bond": "C-C", "radicals_formed": "[C]#C + CC(=O)C1C[CH]CCC1=O", "enthalpy_of_homolysis_kj_per_mol": 519.4}
{"bond": "C-H", "radicals_formed": "[C]#CC1CCC(=O)C(C(C)=O)C1 + [H]", "enthalpy_of_homolysis_kj_per_mol": 554.1}

**C#CC1CCC(=O)C(C(C)C)C1**

{"bond": "C-C", "radicals_formed": "C#CC1C[CH]C(=O)CC1 + C[CH]C", "enthalpy_of_homolysis_kj_per_mol": 329.5}
{"bond": "C-H", "radicals_formed": "C#C[C]1CCC(=O)C(C(C)C)C1 + [H]", "enthalpy_of_homolysis_kj_per_mol": 366.8}
{"bond": "C-C", "radicals_formed": "C#CC1CCC(=O)C([CH]C)C1 + [CH3]", "enthalpy_of_homolysis_kj_per_mol": 366.9}
{"bond": "C-H", "radicals_formed": "C#CC1CCC(=O)[C](C(C)C)C1 + [H]", "enthalpy_of_homolysis_kj_per_mol": 370.0}
{"bond": "C-H", "radicals_formed": "C#CC1C[CH]C(=O)C(C(C)C)C1 + [H]", "enthalpy_of_homolysis_kj_per_mol": 385.7}
{"bond": "C-H", "radicals_formed": "C#CC1CCC(=O)C([C](C)C)C1 + [H]", "enthalpy_of_homolysis_kj_per_mol": 402.8}
{"bond": "C-H", "radicals_formed": "C#CC1[CH]C(C(C)C)C(=O)CC1 + [H]", "enthalpy_of_homolysis_kj_per_mol": 416.6}
{"bond": "C-H", "radicals_formed": "C#CC1[CH]CC(=O)C(C(C)C)C1 + [H]", "enthalpy_of_homolysis_kj_per_mol": 418.0}
{"bond": "C-H", "radicals_formed": "C#CC1CCC(=O)C(C([CH2])C)C1 + [H]", "enthalpy_of_homolysis_kj_per_mol": 423.2}
{"bond": "C-C", "radicals_formed": "[C]#C + CC(C)C1C[CH]CCC1=O", "enthalpy_of_homolysis_kj_per_mol": 520.3}
{"bond": "C-H", "radicals_formed": "[C]#CC1CCC(=O)C(C(C)C)C1 + [H]", "enthalpy_of_homolysis_kj_per_mol": 556.6}

**C#CC1CCC(=O)C(C(N)=O)C1**

{"bond": "C-C", "radicals_formed": "C#CC1C[CH]C(=O)CC1 + N[C]=O", "enthalpy_of_homolysis_kj_per_mol": 333.4}
{"bond": "C-H", "radicals_formed": "C#CC1CCC(=O)[C](C(N)=O)C1 + [H]", "enthalpy_of_homolysis_kj_per_mol": 363.5}
{"bond": "C-H", "radicals_formed": "C#C[C]1CCC(=O)C(C(N)=O)C1 + [H]", "enthalpy_of_homolysis_kj_per_mol": 367.9}
{"bond": "C-H", "radicals_formed": "C#CC1C[CH]C(=O)C(C(N)=O)C1 + [H]", "enthalpy_of_homolysis_kj_per_mol": 380.1}
{"bond": "C-H", "radicals_formed": "C#CC1[CH]CC(=O)C(C(N)=O)C1 + [H]", "enthalpy_of_homolysis_kj_per_mol": 419.9}
{"bond": "C-H", "radicals_formed": "C#CC1[CH]C(C(N)=O)C(=O)CC1 + [H]", "enthalpy_of_homolysis_kj_per_mol": 421.9}
{"bond": "C-N", "radicals_formed": "C#CC1CCC(=O)C([C]=O)C1 + [NH2]", "enthalpy_of_homolysis_kj_per_mol": 424.3}
{"bond": "N-H", "radicals_formed": "C#CC1CCC(=O)C(C([NH])=O)C1 + [H]", "enthalpy_of_homolysis_kj_per_mol": 473.5}
{"bond": "C-C", "radicals_formed": "[C]#C + NC(=O)C1C[CH]CCC1=O", "enthalpy_of_homolysis_kj_per_mol": 520.7}
{"bond": "C-H", "radicals_formed": "[C]#CC1CCC(=O)C(C(N)=O)C1 + [H]", "enthalpy_of_homolysis_kj_per_mol": 557.4}

**C#CC1CCC(=O)C(C)C1**

{"bond": "C-C", "radicals_formed": "C#CC1C[CH]C(=O)CC1 + [CH3]", "enthalpy_of_homolysis_kj_per_mol": 343.7}
{"bond": "C-H", "radicals_formed": "C#C[C]1CCC(=O)C(C)C1 + [H]", "enthalpy_of_homolysis_kj_per_mol": 367.3}
{"bond": "C-H", "radicals_formed": "C#CC1CCC(=O)[C](C)C1 + [H]", "enthalpy_of_homolysis_kj_per_mol": 369.2}
{"bond": "C-H", "radicals_formed": "C#CC1C[CH]C(=O)C(C)C1 + [H]", "enthalpy_of_homolysis_kj_per_mol": 386.8}
{"bond": "C-H", "radicals_formed": "C#CC1[CH]C(C)C(=O)CC1 + [H]", "enthalpy_of_homolysis_kj_per_mol": 419.0}
{"bond": "C-H", "radicals_formed": "C#CC1[CH]CC(=O)C(C)C1 + [H]", "enthalpy_of_homolysis_kj_per_mol": 419.2}
{"bond": "C-H", "radicals_formed": "C#CC1CCC(=O)C([CH2])C1 + [H]", "enthalpy_of_homolysis_kj_per_mol": 426.7}
{"bond": "C-C", "radicals_formed": "[C]#C + CC1C[CH]CCC1=O", "enthalpy_of_homolysis_kj_per_mol": 520.9}
{"bond": "C-H", "radicals_formed": "[C]#CC1CCC(=O)C(C)C1 + [H]", "enthalpy_of_homolysis_kj_per_mol": 556.9}